## Geometry, computed (isolated molecules, Å, at the energy minimum)

18
C5H6F3NO3
F -1.05 -0.21 -3.39
H 2.19 -0.49 2.54
H -1.73 -0.03 -0.96
C -0.73 -0.36 -0.67
O -0.20 1.66 0.54
N -2.32 -0.17 2.36
O 0.24 0.11 -1.60
C -1.47 0.07 1.62
C 0.15 -0.42 -2.83
F 0.34 -1.74 -2.83
F 1.07 0.14 -3.59
H -0.69 -1.44 -0.58
C 1.29 0.08 2.36
H 0.37 1.82 -0.22
H 1.52 1.15 2.33
H 0.56 -0.12 3.14
O 0.80 -0.36 1.09
C -0.35 0.28 0.66
SMILES: CO[C@](O)(C#N)COC(F)(F)F

16
C4H6N2O4
C -2.12 0.22 0.52
H -2.37 0.87 -0.31
H -2.53 0.63 1.44
H 0.28 1.20 -1.45
C -0.37 -1.75 -0.63
N 1.89 1.05 0.48
O -0.21 0.36 -1.54
O 1.64 1.95 -0.32
H 1.60 -0.95 0.97
H 2.12 -0.64 -0.72
H -2.52 -0.78 0.35
O 2.46 1.19 1.54
O -0.71 0.17 0.72
N -0.63 -2.86 -0.79
C 1.47 -0.33 0.09
C 0.01 -0.33 -0.36
SMILES: CO[C@](O)(C#N)C[N+](=O)[O-]

24
C10H11NO2
C -0.24 -1.46 0.94
C -0.31 -1.65 2.32
H 1.87 -0.17 -1.38
C -0.08 0.69 -1.52
H 2.53 0.49 0.82
H -3.34 0.64 -1.58
H 0.57 -1.34 -1.65
H -0.97 -1.91 0.29
C 0.19 1.05 -2.94
C 0.78 -0.69 0.39
H 0.56 -1.20 4.23
C 1.65 -0.29 2.62
N 0.39 1.26 -4.06
C 0.86 -0.45 -1.09
H -2.31 1.39 -2.82
O 0.14 1.86 -0.79
H 0.20 1.61 0.14
C 0.63 -1.06 3.16
C 1.72 -0.10 1.24
H 2.38 0.17 3.26
H -2.33 2.05 -1.17
H -1.11 -2.25 2.73
O -1.38 0.21 -1.38
C -2.40 1.14 -1.76
SMILES: CO[C@](O)(C#N)Cc1ccccc1